Computed forces (meV/Å, ±9) and positions (Å), a distorted molecule. Atoms in the order of the SMILES, hydrogens last

**CC(=O)N[C@@H]1CCC=C[C@H]1[N+](=O)[O-]**

Energy above the relaxed shape: 1939 meV

25
forces, positions
C 1228 5200 -342 -3.150 -1.845 0.420
C 1631 -2453 -1162 -1.679 -1.375 0.384
O -1241 1352 94 -0.785 -2.123 0.823
N -7226 817 150 -1.338 -0.311 -0.430
C 4379 1990 1033 -0.112 0.246 -0.539
C 2376 2397 -114 0.922 -0.704 -1.144
C -1291 -3495 5698 2.290 0.116 -1.497
C -1652 -605 2323 2.645 0.983 -0.310
C 322 -1281 -3835 1.863 1.206 0.816
C 45 3822 -2598 0.446 0.683 0.832
N 2755 -1782 654 -0.425 1.882 1.402
O -1627 1027 -1363 -1.153 2.516 0.714
O -482 373 649 -0.131 2.112 2.560
H -118 -2890 -1009 -3.253 -2.724 -0.068
H 92 -671 688 -3.733 -1.078 -0.153
H -749 -468 1003 -3.400 -1.809 1.444
H 2405 -2060 518 -2.178 0.385 -0.616
H -66 -1048 68 -0.166 1.213 -1.103
H -691 -1169 -1623 0.522 -0.989 -2.058
H -166 -255 107 1.161 -1.528 -0.494
H -162 106 -243 3.113 -0.577 -1.676
H -779 2940 -4535 2.136 0.746 -2.223
H 1110 739 128 3.650 1.290 -0.288
H 463 564 890 2.187 1.770 1.640
H -557 -3150 2822 0.320 0.037 1.575